**Vibrations (computed, isolated molecules, harmonic)**

**O[C@@H]([C@@H]1CCC[C@H](C(F)(F)F)CC1)[C@@]12CCCC[C@@H]1OCC2, C17H27F3O2**

Frequencies (harmonic, cm-1): 34, 35, 57, 72, 88, 113, 125, 147, 175, 188, 199, 226, 248, 257, 272, 281, 304, 315, 334, 349, 376, 384, 405, 425, 428, 443, 492, 508, 521, 568, 588, 590, 598, 639, 663, 693, 742, 758, 774, 788, 807, 845, 861, 863, 882, 888, 903, 923, 940, 946, 962, 980, 990, 1006, 1009, 1023, 1026, 1047, 1069, 1081, 1086, 1101, 1106, 1112, 1124, 1140, 1162, 1167, 1171, 1183, 1198, 1199, 1214, 1230, 1240, 1242, 1251, 1258, 1268, 1294, 1304, 1307, 1311, 1320, 1325, 1337, 1344, 1347, 1361, 1368, 1370, 1373, 1375, 1383, 1387, 1390, 1399, 1402, 1404, 1409, 1431, 1434, 1458, 1488, 1492, 1493, 1495, 1496, 1499, 1504, 1509, 1514, 1516, 1537, 2972, 3007, 3016, 3017, 3020, 3029, 3033, 3036, 3039, 3041, 3047, 3048, 3055, 3065, 3072, 3072, 3075, 3082, 3086, 3089, 3090, 3099, 3109, 3110, 3125, 3128, 3675
Zero-point energy: 270.6 kcal/mol
Entropy at 298.15 K (vibrations below 60 cm^-1 counted as 60): 601.2 J/(mol K)
Rotational constants (GHz): 0.659, 0.127, 0.121

**O[C@@H]([C@@H]1CCC[C@H](CNc2ccccn2)C1)N1CN[C@@H]2CC[C@@H]2C1, C19H30N4O**

Frequencies (harmonic, cm-1): 15, 22, 34, 43, 61, 75, 98, 127, 137, 162, 177, 208, 223, 247, 262, 289, 300, 305, 312, 350, 370, 404, 413, 433, 446, 454, 459, 477, 497, 534, 536, 573, 608, 619, 623, 638, 646, 686, 740, 749, 754, 785, 796, 816, 820, 836, 853, 861, 867, 868, 889, 906, 945, 950, 956, 967, 976, 980, 986, 997, 999, 1009, 1030, 1046, 1062, 1066, 1071, 1076, 1091, 1097, 1111, 1125, 1126, 1133, 1154, 1161, 1164, 1168, 1174, 1187, 1207, 1216, 1236, 1251, 1256, 1266, 1270, 1276, 1288, 1292, 1298, 1302, 1308, 1314, 1325, 1335, 1343, 1346, 1354, 1362, 1365, 1382, 1383, 1388, 1391, 1400, 1406, 1409, 1412, 1415, 1451, 1469, 1482, 1482, 1484, 1486, 1490, 1491, 1494, 1501, 1508, 1510, 1515, 1555, 1622, 1649, 2965, 2967, 2990, 2993, 2996, 3001, 3006, 3008, 3019, 3024, 3030, 3058, 3066, 3068, 3070, 3076, 3079, 3085, 3092, 3101, 3106, 3122, 3158, 3169, 3186, 3209, 3218, 3514, 3627, 3628
Zero-point energy: 302.8 kcal/mol
Entropy at 298.15 K (vibrations below 60 cm^-1 counted as 60): 631.2 J/(mol K)
Rotational constants (GHz): 0.473, 0.099, 0.090

**O[C@@H]([C@H]1CCC[C@@H](CNc2ccccn2)C1)N1CN[C@@H]2CC[C@H]2C1, C19H30N4O**

Frequencies (harmonic, cm-1): 12, 26, 31, 46, 54, 78, 89, 123, 140, 175, 187, 205, 218, 229, 252, 258, 286, 291, 319, 336, 353, 358, 381, 400, 412, 417, 434, 459, 485, 500, 516, 528, 542, 596, 610, 628, 647, 683, 707, 743, 780, 783, 797, 825, 835, 848, 857, 860, 883, 889, 891, 911, 921, 949, 957, 962, 977, 980, 992, 995, 1003, 1009, 1017, 1030, 1058, 1066, 1079, 1095, 1102, 1114, 1118, 1123, 1135, 1137, 1155, 1166, 1171, 1180, 1184, 1191, 1202, 1218, 1224, 1228, 1244, 1254, 1262, 1270, 1276, 1290, 1294, 1301, 1304, 1306, 1323, 1324, 1325, 1341, 1361, 1363, 1367, 1378, 1382, 1393, 1397, 1400, 1408, 1413, 1415, 1422, 1439, 1452, 1479, 1481, 1486, 1490, 1492, 1496, 1503, 1508, 1516, 1516, 1524, 1548, 1624, 1654, 2857, 2920, 2936, 2982, 3001, 3001, 3010, 3016, 3019, 3032, 3039, 3044, 3055, 3060, 3064, 3067, 3075, 3100, 3110, 3127, 3128, 3138, 3165, 3167, 3175, 3195, 3218, 3493, 3644, 3857
Zero-point energy: 302.2 kcal/mol
Entropy at 298.15 K (vibrations below 60 cm^-1 counted as 60): 637.4 J/(mol K)
Rotational constants (GHz): 0.283, 0.167, 0.131

**O[C@@H](C1CCCC1)[C@@]12CC[C@H]1C[C@H]1CCC[C@@H]12, C16H26O**

Frequencies (harmonic, cm-1): 46, 64, 88, 109, 117, 146, 171, 186, 222, 238, 282, 285, 301, 323, 364, 416, 427, 451, 454, 540, 563, 591, 611, 633, 635, 688, 746, 776, 781, 819, 838, 854, 878, 882, 900, 908, 915, 920, 958, 964, 974, 979, 983, 992, 994, 1021, 1051, 1059, 1066, 1070, 1081, 1106, 1120, 1130, 1144, 1152, 1172, 1179, 1190, 1208, 1212, 1220, 1225, 1237, 1242, 1247, 1250, 1264, 1268, 1271, 1295, 1301, 1305, 1309, 1316, 1325, 1328, 1333, 1343, 1346, 1347, 1374, 1380, 1425, 1440, 1450, 1490, 1491, 1491, 1500, 1501, 1505, 1506, 1512, 1519, 1526, 1541, 2960, 2980, 2995, 3016, 3022, 3031, 3043, 3045, 3046, 3047, 3052, 3062, 3065, 3073, 3082, 3090, 3092, 3101, 3108, 3115, 3116, 3118, 3128, 3140, 3143, 3815
Zero-point energy: 248.6 kcal/mol
Entropy at 298.15 K (vibrations below 60 cm^-1 counted as 60): 514.0 J/(mol K)
Rotational constants (GHz): 0.668, 0.360, 0.329

**O[C@@H](C1CCCC1)[C@@H]1C[C@H](C(F)F)[C@H]2CNC[C@@H]12, C14H23F2NO**

Frequencies (harmonic, cm-1): 26, 52, 61, 68, 78, 96, 108, 150, 193, 209, 240, 249, 284, 296, 328, 346, 358, 385, 414, 451, 468, 541, 554, 567, 606, 624, 629, 650, 776, 791, 829, 861, 881, 886, 895, 925, 930, 949, 969, 974, 989, 1005, 1019, 1033, 1036, 1051, 1056, 1060, 1086, 1094, 1102, 1113, 1122, 1136, 1143, 1164, 1171, 1177, 1184, 1203, 1218, 1234, 1239, 1248, 1261, 1274, 1278, 1283, 1288, 1296, 1307, 1314, 1317, 1333, 1344, 1347, 1352, 1358, 1363, 1369, 1385, 1387, 1396, 1398, 1437, 1441, 1453, 1491, 1497, 1498, 1505, 1515, 1523, 1529, 2943, 2959, 2960, 2996, 3006, 3025, 3032, 3042, 3048, 3051, 3057, 3062, 3074, 3078, 3092, 3096, 3098, 3104, 3116, 3120, 3127, 3546, 3842
Zero-point energy: 228.2 kcal/mol
Entropy at 298.15 K (vibrations below 60 cm^-1 counted as 60): 552.9 J/(mol K)
Rotational constants (GHz): 0.636, 0.243, 0.184